Enthalpies of homolysis (computed, gas phase, 298.15 K, some bonds left out, ±0.4 kcal/mol):

**O=C(O)COC(=O)CO**

bond	radicals formed	enthalpy of homolysis (kcal/mol)
C-O	O=[C]COC(=O)CO + hydroxyl radical ([OH])	109.5
C-C	O=[C]O + [CH2]OC(=O)CO	90.0
C-O	[CH2]C(=O)O + [O]C(=O)CO	85.7
C-O	[O]CC(=O)O + O=[C]CO	102.2
C-C	O=[C]OCC(=O)O + [CH2]O	92.4
C-O	[CH2]C(=O)OCC(=O)O + hydroxyl radical ([OH])	90.7
O-H	[O]C(=O)COC(=O)CO + hydrogen atom ([H])	112.0
C-H	O=C(O)[CH]OC(=O)CO + hydrogen atom ([H])	93.9
C-H	O=C(O)COC(=O)[CH]O + hydrogen atom ([H])	84.7
O-H	[O]CC(=O)OCC(=O)O + hydrogen atom ([H])	109.6

**COCC(C)(O)OC**

bond	radicals formed	enthalpy of homolysis (kcal/mol)
C-O	methyl radical ([CH3]) + COC(C)(O)C[O]	83.4
C-O	methoxy radical (C[O]) + [CH2]C(C)(O)OC	87.3
C-C	[CH2]OC + CO[C](C)O	84.8
C-C	COC[C](O)OC + methyl radical ([CH3])	88.0
C-O	COC[C](C)OC + hydroxyl radical ([OH])	100.5
C-O	COC[C](C)O + methoxy radical (C[O])	88.1
C-O	COCC(C)([O])O + methyl radical ([CH3])	82.3
C-H	[CH2]OCC(C)(O)OC + hydrogen atom ([H])	97.0
C-H	CO[CH]C(C)(O)OC + hydrogen atom ([H])	96.9
C-H	[CH2]C(O)(COC)OC + hydrogen atom ([H])	102.8
O-H	COCC(C)([O])OC + hydrogen atom ([H])	104.8
C-H	[CH2]OC(C)(O)COC + hydrogen atom ([H])	96.1

**COOC(C)C**

bond	radicals formed	enthalpy of homolysis (kcal/mol)
C-O	methyl radical ([CH3]) + CC(C)O[O]	66.0
O-O	methoxy radical (C[O]) + CC(C)[O]	39.7
C-O	CO[O] + isopropyl radical (C[CH]C)	70.2
C-H	[CH2]C(C)OOC + hydrogen atom ([H])	102.9

**BrC1C=C1C1CC1**

bond	radicals formed	enthalpy of homolysis (kcal/mol)
C-Br	bromine atom ([Br]) + [CH]1C=C1C1CC1	74.7
C-C	BrC1[C]=C1 + [CH]1CC1	115.7
C-H	Br[C]1C=C1C1CC1 + hydrogen atom ([H])	97.4
C-H	BrC1[C]=C1C1CC1 + hydrogen atom ([H])	110.7
C-H	BrC1C=C1[C]1CC1 + hydrogen atom ([H])	99.4
C-H	BrC1C=C1C1[CH]C1 + hydrogen atom ([H])	109.3

**Nc1cnc[nH]1**

bond	radicals formed	enthalpy of homolysis (kcal/mol)
C-N	amino radical ([NH2]) + [c]1cnc[nH]1	108.6
N-H	[NH]c1cnc[nH]1 + hydrogen atom ([H])	80.1
C-H	Nc1[c]nc[nH]1 + hydrogen atom ([H])	117.2
C-H	Nc1cn[c][nH]1 + hydrogen atom ([H])	115.7
N-H	NC1=CN=C[N]1 + hydrogen atom ([H])	79.7

**C#CC=CCl**

bond	radicals formed	enthalpy of homolysis (kcal/mol)
C-C	[C]#C + [CH]=CCl	138.5
C-Cl	[CH]=CC#C + chlorine atom ([Cl])	96.6
C-H	[C]#CC=CCl + hydrogen atom ([H])	130.7
C-H	C#C[C]=CCl + hydrogen atom ([H])	102.4
C-H	C#CC=[C]Cl + hydrogen atom ([H])	110.1